Reaction enthalpies from bond strengths (calculated, isolated molecules, 298.15 K, bond dissociation enthalpies in kcal/mol, ±0.5 kcal/mol)

COCCC(C)O + OO → CC(O)CO + COCO: ΔH -54.7 kcal/mol
  broken: C-C in COCCC(C)O 89.3, O-O in OO 50.1
  formed: C-O in CC(O)CO 96.4, C-O in COCO 97.7